Conformers (calculated, isolated molecules, atoms numbered as in the SMILES, hydrogens last, from a machine-learned potential, ±0.4 kJ/mol)

O=S(=O)(c1cnc(OC(F)(F)F)s1)[C@@H]1CC[C@@H]2NCC[C@@H]2C1

conformer: shape, relative energy (kJ/mol)
1: O1-S2-C4-C5 150°; N6-C7-O8-C9 -1°; C7-O8-C9-F10 -61°; O1-S2-C14-C15 177°; S2 on C14 equatorial; N18 on C17 axial; C20 on C21 equatorial, 0.00
2: O1-S2-C4-C5 146°; N6-C7-O8-C9 -2°; C7-O8-C9-F10 -179°; O1-S2-C14-C15 -62°; S2 on C14 equatorial; N18 on C17 axial; C20 on C21 equatorial, 2.79
3: O1-S2-C4-C5 145°; N6-C7-O8-C9 3°; C7-O8-C9-F10 60°; O1-S2-C14-C15 -62°; S2 on C14 equatorial; N18 on C17 axial; C20 on C21 equatorial, 2.99
4: O1-S2-C4-C5 158°; N6-C7-O8-C9 -1°; C7-O8-C9-F10 -179°; O1-S2-C14-C15 53°; S2 on C14 equatorial; N18 on C17 axial; C20 on C21 equatorial, 3.46
5: O1-S2-C4-C5 154°; N6-C7-O8-C9 2°; C7-O8-C9-F10 179°; O1-S2-C14-C15 180°; S2 on C14 equatorial; N18 on C17 axial; C20 on C21 equatorial, 5.45

O=S(=O)(c1cnc(OC(F)(F)F)s1)[C@@H]1CC[C@H]2NCC[C@H]2C1

1: O1-S2-C4-C5 -144°; N6-C7-O8-C9 1°; C7-O8-C9-F10 61°; O1-S2-C14-C15 -175°; S2 on C14 equatorial; N18 on C17 equatorial; C20 on C21 axial, 0.00
2: O1-S2-C4-C5 13°; N6-C7-O8-C9 -2°; C7-O8-C9-F10 62°; O1-S2-C14-C15 71°; S2 on C14 equatorial; N18 on C17 equatorial; C20 on C21 axial, 0.04
3: O1-S2-C4-C5 21°; N6-C7-O8-C9 -4°; C7-O8-C9-F10 -178°; O1-S2-C14-C15 -52°; S2 on C14 equatorial; N18 on C17 equatorial; C20 on C21 axial, 0.46
4: O1-S2-C4-C5 25°; N6-C7-O8-C9 1°; C7-O8-C9-F10 61°; O1-S2-C14-C15 -173°; S2 on C14 equatorial; N18 on C17 equatorial; C20 on C21 axial, 1.08

O=S(=O)(c1cnc2c(c1)CCCC2)[C@]12CCCC[C@@H]1CCCC2

1: O1-S2-C4-C5 25°; O1-S2-C14-C15 -174°; S2 on C14 axial; C23 on C14 equatorial; C20 on C19 equatorial; S2 on C14 axial; C15 on C14 equatorial; C18 on C19 equatorial, 0.00
2: O1-S2-C4-C5 -152°; O1-S2-C14-C15 -78°; S2 on C14 axial; C23 on C14 equatorial; C20 on C19 equatorial; S2 on C14 axial; C15 on C14 equatorial; C18 on C19 equatorial, 11.41
3: O1-S2-C4-C5 154°; O1-S2-C14-C15 57°; S2 on C14 axial; C23 on C14 equatorial; C20 on C19 equatorial; S2 on C14 axial; C15 on C14 equatorial; C18 on C19 equatorial, 11.48
4: O1-S2-C4-C5 154°; O1-S2-C14-C15 54°; S2 on C14 axial; C23 on C14 equatorial; C20 on C19 equatorial; S2 on C14 axial; C15 on C14 equatorial; C18 on C19 equatorial, 11.49

O=S(=O)(c1cnc2cccnc2c1)[C@@H]1CCC[C@H](F)CC1

1: O1-S2-C4-C5 26°; O1-S2-C14-C15 -52°, 0.00
2: O1-S2-C4-C5 -26°; O1-S2-C14-C15 176°, 0.41
3: O1-S2-C4-C5 -156°; O1-S2-C14-C15 -44°, 1.37
4: O1-S2-C4-C5 -33°; O1-S2-C14-C15 -63°, 1.58
5: O1-S2-C4-C5 -37°; O1-S2-C14-C15 -54°, 2.34

O=S(=O)(c1cncc(/N=C/c2cncnc2)c1)c1ccncn1

1: O1-S2-C4-C5 -157°; C7-C8-N9-C10 141°; N9-C10-C11-C12 177°; O1-S2-C18-C19 121°, 0.00
2: O1-S2-C4-C5 155°; C7-C8-N9-C10 47°; N9-C10-C11-C12 3°; O1-S2-C18-C19 -119°, 2.10
3: O1-S2-C4-C5 -161°; C7-C8-N9-C10 47°; N9-C10-C11-C12 -178°; O1-S2-C18-C19 14°, 2.21
4: O1-S2-C4-C5 25°; C7-C8-N9-C10 -46°; N9-C10-C11-C12 177°; O1-S2-C18-C19 119°, 2.29
5: O1-S2-C4-C5 27°; C7-C8-N9-C10 45°; N9-C10-C11-C12 -178°; O1-S2-C18-C19 118°, 2.75

O=S(=O)(c1cncc2snnc12)[C@@H]1N[C@@H]2CN[C@@H]2[C@@H](/C=N\O)O1

1: O1-S2-C4-C5 -142°; O1-S2-C13-N14 50°; C18-C19-C20-N21 -59°; C20-N21-O22-H35 -176°, 0.00
2: O1-S2-C4-C5 -118°; O1-S2-C13-N14 -171°; C18-C19-C20-N21 -59°; C20-N21-O22-H35 -176°, 1.23
3: O1-S2-C4-C5 120°; O1-S2-C13-N14 -77°; C18-C19-C20-N21 -145°; C20-N21-O22-H35 178°, 8.74
4: O1-S2-C4-C5 14°; O1-S2-C13-N14 -41°; C18-C19-C20-N21 -62°; C20-N21-O22-H35 -178°, 9.35